Enthalpies of homolysis, calculated (isolated molecules, 298.15 K, some bonds left out, ±0.02 eV):

O=[N+]([O-])C1CCC1CO

| bond | radicals formed | enthalpy of homolysis (eV) |
| --- | --- | --- |
| O-H | [O]CC1CCC1[N+](=O)[O-] + hydrogen atom, [H] | 4.577 |
| C-H | O=[N+]([O-])C1[CH]CC1CO + hydrogen atom, [H] | 4.421 |
| C-H | O=[N+]([O-])C1C[CH]C1CO + hydrogen atom, [H] | 4.411 |
| C-H | O=[N+]([O-])C1CC[C]1CO + hydrogen atom, [H] | 4.320 |
| C-H | O=[N+]([O-])[C]1CCC1CO + hydrogen atom, [H] | 4.146 |
| C-O | [CH2]C1CCC1[N+](=O)[O-] + hydroxyl radical, [OH] | 4.104 |
| C-H | O=[N+]([O-])C1CCC1[CH]O + hydrogen atom, [H] | 4.048 |
| C-C | O=[N+]([O-])C1[CH]CC1 + [CH2]O | 3.900 |
| C-N | O=[N+][O-] + OCC1[CH]CC1 | 2.853 |

O=[N+]([O-])c1ccc(C2CCC2Cl)cc1

| bond | radicals formed | enthalpy of homolysis (eV) |
| --- | --- | --- |
| C-H | O=[N+]([O-])c1[c]cc(C2CCC2Cl)cc1 + hydrogen atom, [H] | 5.005 |
| C-H | O=[N+]([O-])c1c[c]c(C2CCC2Cl)cc1 + hydrogen atom, [H] | 4.901 |
| C-C | O=[N+]([O-])c1cc[c]cc1 + ClC1[CH]CC1 | 4.572 |
| C-H | O=[N+]([O-])c1ccc(C2C[CH]C2Cl)cc1 + hydrogen atom, [H] | 4.395 |
| C-H | O=[N+]([O-])c1ccc(C2[CH]CC2Cl)cc1 + hydrogen atom, [H] | 4.391 |
| C-H | O=[N+]([O-])c1ccc(C2CC[C]2Cl)cc1 + hydrogen atom, [H] | 4.238 |
| C-Cl | O=[N+]([O-])c1ccc(C2[CH]CC2)cc1 + chlorine atom, [Cl] | 3.790 |
| C-H | O=[N+]([O-])c1ccc([C]2CCC2Cl)cc1 + hydrogen atom, [H] | 3.766 |

OB(O)C1CCC1F

| bond | radicals formed | enthalpy of homolysis (eV) |
| --- | --- | --- |
| B-O | hydroxyl radical, [OH] + O[B]C1CCC1F | 6.556 |
| C-F | OB(O)C1[CH]CC1 + fluorine atom, [F] | 5.124 |
| O-H | [O]B(O)C1CCC1F + hydrogen atom, [H] | 5.000 |
| C-B | O[B]O + FC1[CH]CC1 | 4.574 |
| C-H | OB(O)C1C[CH]C1F + hydrogen atom, [H] | 4.382 |
| C-H | OB(O)C1CC[C]1F + hydrogen atom, [H] | 4.343 |
| C-H | OB(O)C1[CH]CC1F + hydrogen atom, [H] | 4.336 |
| C-H | OB(O)[C]1CCC1F + hydrogen atom, [H] | 4.098 |

OCC1CCC1B(O)O

| bond | radicals formed | enthalpy of homolysis (eV) |
| --- | --- | --- |
| B-O | O[B]C1CCC1CO + hydroxyl radical, [OH] | 6.561 |
| O-H | [O]B(O)C1CCC1CO + hydrogen atom, [H] | 5.027 |
| O-H | [O]CC1CCC1B(O)O + hydrogen atom, [H] | 4.630 |
| C-B | OCC1[CH]CC1 + O[B]O | 4.619 |
| C-H | OCC1[CH]CC1B(O)O + hydrogen atom, [H] | 4.380 |
| C-H | OCC1C[CH]C1B(O)O + hydrogen atom, [H] | 4.348 |
| C-H | OC[C]1CCC1B(O)O + hydrogen atom, [H] | 4.269 |
| C-O | hydroxyl radical, [OH] + [CH2]C1CCC1B(O)O | 4.206 |
| C-H | O[CH]C1CCC1B(O)O + hydrogen atom, [H] | 4.167 |
| C-H | OCC1CC[C]1B(O)O + hydrogen atom, [H] | 4.003 |
| C-C | [CH2]O + OB(O)C1[CH]CC1 | 3.948 |

OCC1CCC1c1cccs1

| bond | radicals formed | enthalpy of homolysis (eV) |
| --- | --- | --- |
| C-H | OCC1CCC1c1cc[c]s1 + hydrogen atom, [H] | 5.090 |
| C-H | OCC1CCC1c1[c]ccs1 + hydrogen atom, [H] | 5.001 |
| C-H | OCC1CCC1c1c[c]cs1 + hydrogen atom, [H] | 4.993 |
| C-C | OCC1[CH]CC1 + [c]1cccs1 | 4.790 |
| O-H | [O]CC1CCC1c1cccs1 + hydrogen atom, [H] | 4.533 |
| C-H | OCC1[CH]CC1c1cccs1 + hydrogen atom, [H] | 4.393 |
| C-H | OCC1C[CH]C1c1cccs1 + hydrogen atom, [H] | 4.379 |
| C-H | OC[C]1CCC1c1cccs1 + hydrogen atom, [H] | 4.322 |
| C-H | O[CH]C1CCC1c1cccs1 + hydrogen atom, [H] | 4.075 |
| C-O | hydroxyl radical, [OH] + [CH2]C1CCC1c1cccs1 | 4.046 |
| C-C | [CH2]O + [CH]1CCC1c1cccs1 | 3.843 |
| C-H | OCC1CC[C]1c1cccs1 + hydrogen atom, [H] | 3.651 |

OCCC1CCC1Br

| bond | radicals formed | enthalpy of homolysis (eV) |
| --- | --- | --- |
| O-H | [O]CCC1CCC1Br + hydrogen atom, [H] | 4.610 |
| C-H | OCCC1[CH]CC1Br + hydrogen atom, [H] | 4.388 |
| C-H | OCCC1C[CH]C1Br + hydrogen atom, [H] | 4.351 |
| C-H | OCCC1CC[C]1Br + hydrogen atom, [H] | 4.318 |
| C-H | OC[CH]C1CCC1Br + hydrogen atom, [H] | 4.299 |
| C-H | OCC[C]1CCC1Br + hydrogen atom, [H] | 4.198 |
| C-H | O[CH]CC1CCC1Br + hydrogen atom, [H] | 4.167 |
| C-O | hydroxyl radical, [OH] + [CH2]CC1CCC1Br | 4.139 |
| C-C | [CH2]CO + BrC1[CH]CC1 | 3.956 |
| C-C | [CH2]O + [CH2]C1CCC1Br | 3.780 |
| C-Br | OCCC1[CH]CC1 + bromine atom, [Br] | 3.286 |